Conformers (calculated, gas phase, atoms numbered as in the SMILES, hydrogens last, machine-learned potential, ±0.4 kJ/mol)

O=C(Oc1ccccc1)C1CCCC1:

| conformer | shape | ΔE (kJ/mol) |
| --- | --- | --- |
| 1 | O1-C2-O3-C4 -3°; C2-O3-C4-C5 -59°; O1-C2-C10-C11 101° | 0.00 |
| 2 | O1-C2-O3-C4 -3°; C2-O3-C4-C5 -63°; O1-C2-C10-C11 -15° | 0.06 |
| 3 | O1-C2-O3-C4 4°; C2-O3-C4-C5 -111°; O1-C2-C10-C11 -91° | 0.46 |
| 4 | O1-C2-O3-C4 1°; C2-O3-C4-C5 -117°; O1-C2-C10-C11 131° | 2.42 |

O=[N+]([O-])C/N=C\C(F)F:

| conformer | shape | ΔE (kJ/mol) |
| --- | --- | --- |
| 1 | O1-N2-C4-N5 -178°; N2-C4-N5-C6 -55°; N5-C6-C7-F8 -146° | 0.00 |
| 2 | O1-N2-C4-N5 81°; N2-C4-N5-C6 -177°; N5-C6-C7-F8 1° | 7.73 |
| 3 | O1-N2-C4-N5 -169°; N2-C4-N5-C6 -70°; N5-C6-C7-F8 0° | 12.43 |

C=CC[C@H]1CCC=C[C@H]1Cl:

| conformer | shape | ΔE (kJ/mol) |
| --- | --- | --- |
| 1 | C1-C2-C3-C4 115°; C2-C3-C4-C5 176° | 0.00 |
| 2 | C1-C2-C3-C4 -118°; C2-C3-C4-C5 70° | 1.88 |
| 3 | C1-C2-C3-C4 8°; C2-C3-C4-C5 73° | 5.87 |
| 4 | C1-C2-C3-C4 -123°; C2-C3-C4-C5 59° | 6.82 |
| 5 | C1-C2-C3-C4 110°; C2-C3-C4-C5 56° | 9.91 |

C=CC[C@H]1CCC=C[C@@H]1Cl:

| conformer | shape | ΔE (kJ/mol) |
| --- | --- | --- |
| 1 | C1-C2-C3-C4 -119°; C2-C3-C4-C5 68° | 0.00 |
| 2 | C1-C2-C3-C4 -113°; C2-C3-C4-C5 -61° | 0.71 |
| 3 | C1-C2-C3-C4 120°; C2-C3-C4-C5 170° | 1.02 |
| 4 | C1-C2-C3-C4 -121°; C2-C3-C4-C5 60° | 1.23 |
| 5 | C1-C2-C3-C4 111°; C2-C3-C4-C5 65° | 3.35 |

C=C[C@H](O/C=C\Oc1ccccc1)C(F)F:

| conformer | shape | ΔE (kJ/mol) |
| --- | --- | --- |
| 1 | C1-C2-C3-O4 -132°; C2-C3-O4-C5 62°; C3-O4-C5-C6 28°; C5-C6-O7-C8 -145°; C6-O7-C8-C9 22° | 0.00 |
| 2 | C1-C2-C3-O4 12°; C2-C3-O4-C5 74°; C3-O4-C5-C6 2°; C5-C6-O7-C8 -135°; C6-O7-C8-C9 -161° | 0.01 |
| 3 | C1-C2-C3-O4 -1°; C2-C3-O4-C5 152°; C3-O4-C5-C6 177°; C5-C6-O7-C8 -142°; C6-O7-C8-C9 -160° | 3.72 |
| 4 | C1-C2-C3-O4 -131°; C2-C3-O4-C5 144°; C3-O4-C5-C6 -145°; C5-C6-O7-C8 54°; C6-O7-C8-C9 -146° | 13.32 |

C=CCOC(=O)c1cc(Cl)c2c(CC(C)(C)CCO)[nH]nc2c1:

| conformer | shape | ΔE (kJ/mol) |
| --- | --- | --- |
| 1 | C1-C2-C3-O4 118°; C2-C3-O4-C5 -84°; C3-O4-C5-O6 -4°; O4-C5-C7-C8 -178°; C11-C12-C13-C14 98°; hydrogen bond N20-H···O19 1.94 Å | 0.00 |
| 2 | C1-C2-C3-O4 1°; C2-C3-O4-C5 -179°; C3-O4-C5-O6 0°; O4-C5-C7-C8 -179°; C11-C12-C13-C14 -98° | 21.85 |
| 3 | C1-C2-C3-O4 0°; C2-C3-O4-C5 178°; C3-O4-C5-O6 0°; O4-C5-C7-C8 -1°; C11-C12-C13-C14 -97° | 23.56 |
| 4 | C1-C2-C3-O4 -116°; C2-C3-O4-C5 -80°; C3-O4-C5-O6 -1°; O4-C5-C7-C8 -2°; C11-C12-C13-C14 -99° | 24.63 |